Conformers, calculated (isolated molecules, atoms numbered as in the SMILES, hydrogens last, from a machine-learned potential, ±0.4 kJ/mol):

C[Si](C)(C)/C=C\[C@@H]1C[C@H]1S(C)(=O)=O:

| conformer | shape | energy above the lowest (kJ/mol) |
| --- | --- | --- |
| 1 | C1-Si2-C5-C6 -57°; C5-C6-C7-C8 -149°; C8-C9-S10-C11 150° | 0.0 |
| 2 | C1-Si2-C5-C6 63°; C5-C6-C7-C8 -153°; C8-C9-S10-C11 -80° | 1.7 |
| 3 | C1-Si2-C5-C6 71°; C5-C6-C7-C8 -158°; C8-C9-S10-C11 -80° | 2.0 |

C[Si](C)(C)/C=C\[C@@H]1C[C@@H]1c1ccc([N+](=O)[O-])cc1:

| conformer | shape | energy above the lowest (kJ/mol) |
| --- | --- | --- |
| 1 | C1-Si2-C5-C6 65°; C5-C6-C7-C8 -156°; C8-C9-C10-C11 37°; C12-C13-N14-O15 -1° | 0.0 |
| 2 | C1-Si2-C5-C6 136°; C5-C6-C7-C8 148°; C8-C9-C10-C11 -27°; C12-C13-N14-O15 179° | 2.4 |
| 3 | C1-Si2-C5-C6 -5°; C5-C6-C7-C8 -153°; C8-C9-C10-C11 32°; C12-C13-N14-O15 0° | 3.3 |

C[Si](C)(C)/C=C/[C@@H]1C[C@H]1c1cccs1:

| conformer | shape | energy above the lowest (kJ/mol) |
| --- | --- | --- |
| 1 | C1-Si2-C5-C6 -1°; C5-C6-C7-C8 -147°; C8-C9-C10-C11 108° | 0.0 |
| 2 | C1-Si2-C5-C6 120°; C5-C6-C7-C8 -16°; C8-C9-C10-C11 89° | 5.3 |
| 3 | C1-Si2-C5-C6 120°; C5-C6-C7-C8 87°; C8-C9-C10-C11 120° | 5.9 |
| 4 | C1-Si2-C5-C6 179°; C5-C6-C7-C8 88°; C8-C9-C10-C11 -31° | 10.0 |
| 5 | C1-Si2-C5-C6 55°; C5-C6-C7-C8 32°; C8-C9-C10-C11 125° | 10.9 |